**Reaction enthalpies from bond strengths (calculated, gas phase, 298.15 K, bond dissociation enthalpies in kJ/mol, from a machine-learned potential, ±3 kJ/mol)**

CC(=O)OC1CN(C(=O)O)CCO1 + hydrogen peroxide (OO) → peracetic acid (CC(=O)OO) + O=C(O)N1CCOC(O)C1
Broken: O-C in CC(=O)OC1CN(C(=O)O)CCO1 385.0, O-O in hydrogen peroxide (OO) 209.5
Formed: O-O in peracetic acid (CC(=O)OO) 191.6, C-O in O=C(O)N1CCOC(O)C1 417.2
ΔH = 594.5 - 608.8 = -14.3 kJ/mol